# Bond lengths and angles of CSc1cnnc(CN[C@@H]2CC[C@H]3CCC[C@@H]3CCO2)n1 (computed, isolated molecules, atoms numbered as in the SMILES, hydrogens last)

bond: length (Å)
- C1-S2: 1.797
- S2-C3: 1.744
- C3:C4: 1.411
- C4:N5: 1.315
- N5:N6: 1.344
- N6:C7: 1.322
- C7-C8: 1.508
- C8-N9: 1.454
- N9-C10: 1.432
- C10-C11: 1.522
- C11-C12: 1.528
- C12-C13: 1.528
- C13-C14: 1.532
- C14-C15: 1.523
- C15-C16: 1.529
- C16-C17: 1.550
- C17-C18: 1.529
- C18-C19: 1.518
- C19-O20: 1.419
- C7:N21: 1.348
- N21:C3: 1.315
- O20-C10: 1.430
- C17-C13: 1.555

angle: value (degrees)
- C1-S2-C3: 100.3
- S2-C3-C4: 118.8
- S2-C3-N21: 121.1
- C4-C3-N21: 120.1
- C3-C4-N5: 121.4
- C4-N5-N6: 118.7
- N5-N6-C7: 117.9
- N6-C7-C8: 117.6
- N6-C7-N21: 126.4
- C8-C7-N21: 115.9
- C7-C8-N9: 113.9
- C8-N9-C10: 114.3
- N9-C10-C11: 110.6
- N9-C10-O20: 108.8